# Conformers of CP(C)[C@@H]1C[C@@H](B(O)O)S[C@H]1[Si](C)(C)C, calculated (isolated molecules, atoms numbered as in the SMILES, hydrogens last, machine-learned potential, ±0.4 kJ/mol)

conformer,shape,energy above the lowest (kJ/mol)
1,C1-P2-C4-C5 -70°; C5-C6-B7-O8 91°; C6-B7-O8-H26 5°; C6-B7-O9-H27 177°; S10-C11-Si12-C13 -171°,0.00
2,C1-P2-C4-C5 -172°; C5-C6-B7-O8 92°; C6-B7-O8-H26 6°; C6-B7-O9-H27 177°; S10-C11-Si12-C13 -52°,3.19
3,C1-P2-C4-C5 -45°; C5-C6-B7-O8 -176°; C6-B7-O8-H26 -4°; C6-B7-O9-H27 178°; S10-C11-Si12-C13 -156°,12.93
4,C1-P2-C4-C5 50°; C5-C6-B7-O8 164°; C6-B7-O8-H26 -4°; C6-B7-O9-H27 -179°; S10-C11-Si12-C13 -31°,15.29
5,C1-P2-C4-C5 -73°; C5-C6-B7-O8 -3°; C6-B7-O8-H26 1°; C6-B7-O9-H27 -3°; S10-C11-Si12-C13 -173°,18.00